A distorted molecule: calculated positions (Å) and forces (kJ/mol/Å, ±0.9); atoms in the order of the SMILES, hydrogens last

C[S@](=O)C[C@@H](Br)c1ccc([N+](=O)[O-])cc1:

Energy above the relaxed shape: 280.8 kJ/mol

atom	x (Å)	y (Å)	z (Å)	Fx (kJ/mol/Å)	Fy (kJ/mol/Å)	Fz (kJ/mol/Å)
C1	1.573	-1.490	1.045	555.1	125.5	-101.6
S2	1.814	-2.388	-0.608	98.5	236.7	188.7
O3	2.468	-1.366	-1.492	-64.1	-84.6	-2.9
C4	0.045	-2.484	-0.927	-52.8	48.9	-150.1
C5	-0.468	-1.192	-1.616	225.9	-95.6	-433.6
Br6	-2.174	-1.552	-2.638	50.1	-6.4	53.0
C7	-0.615	0.049	-0.851	199.1	31.6	-32.3
C8	-1.489	-0.048	0.166	-214.0	144.9	382.1
C9	-1.520	1.001	1.087	38.8	444.2	109.1
C10	-0.627	2.228	1.028	-190.3	-521.5	-282.4
N11	-0.827	3.395	1.806	-120.8	-260.2	206.8
O12	-0.025	4.243	1.586	65.5	262.8	30.6
O13	-1.683	3.313	2.727	101.7	90.3	-130.0
C14	0.281	2.216	-0.036	-266.1	-315.6	11.7
C15	0.282	1.180	-0.979	-118.7	-224.4	56.6
H16	1.334	-0.432	0.984	-128.6	-42.9	-13.9
H17	2.662	-1.323	1.570	-176.8	-68.9	-167.3
H18	1.254	-2.228	1.663	-224.4	-142.0	200.4
H19	0.034	-3.376	-1.580	-66.3	65.1	-4.6
H20	-0.521	-2.683	-0.045	-8.6	-30.5	80.4
H21	0.292	-1.051	-2.530	-159.1	-4.2	194.4
H22	-2.238	-0.827	0.458	94.4	30.5	-113.9
H23	-2.322	1.256	1.810	42.0	-120.3	-28.3
H24	0.880	2.982	-0.153	296.5	354.0	-60.7
H25	1.007	0.986	-1.760	22.9	82.3	7.6